Geometry and vibrations, calculated (isolated molecules, Å, at the energy minimum)

COC(=O)c1cc(Cl)ncn1, C6H5ClN2O2:

16
COC(=O)c1cc(Cl)ncn1
C 0.156 3.090 -0.880
O 0.546 1.745 -0.570
C -0.456 0.961 -0.198
O -1.609 1.304 -0.111
C -0.011 -0.440 0.119
C -0.975 -1.349 0.522
C -0.509 -2.626 0.810
Cl -1.623 -3.835 1.320
N 0.760 -2.975 0.713
C 1.594 -2.009 0.310
N 1.282 -0.756 0.006
H 1.075 3.599 -1.145
H -0.544 3.094 -1.711
H -0.310 3.554 -0.015
H -2.013 -1.070 0.604
H 2.635 -2.287 0.226

Frequencies (harmonic, cm-1): 31, 104, 130, 155, 172, 214, 254, 340, 370, 428, 433, 511, 562, 725, 750, 780, 813, 874, 921, 990, 1002, 1021, 1111, 1186, 1193, 1210, 1232, 1291, 1329, 1382, 1476, 1491, 1498, 1506, 1588, 1612, 1782, 3069, 3153, 3189, 3205, 3245
Zero-point energy: 69.1 kcal/mol
Entropy at 298.15 K (vibrations below 60 cm^-1 counted as 60): 412.9 J/(mol K)
Rotational constants (GHz): 2.453, 0.508, 0.422

C=CC(C=C)S/C=C/S, C7H10S2:

19
C=CC(C=C)S/C=C/S
C 1.415 -0.763 -2.922
C 1.199 0.178 -2.004
C 0.279 0.034 -0.826
C -0.302 -1.328 -0.649
C -1.610 -1.566 -0.564
S 1.265 0.489 0.658
C -0.021 0.619 1.836
C -0.026 1.587 2.757
S -1.141 1.539 4.114
H 0.926 -1.726 -2.877
H 2.082 -0.580 -3.751
H 1.700 1.136 -2.085
H -0.519 0.776 -0.901
H 0.411 -2.138 -0.553
H -2.332 -0.764 -0.648
H -1.991 -2.566 -0.414
H -0.771 -0.165 1.836
H 0.715 2.375 2.747
H -1.278 2.862 4.247

Frequencies (harmonic, cm-1): 41, 58, 82, 89, 120, 177, 221, 237, 255, 274, 331, 372, 408, 530, 586, 692, 769, 805, 820, 838, 909, 942, 948, 958, 974, 998, 1022, 1027, 1066, 1178, 1211, 1219, 1299, 1306, 1323, 1330, 1453, 1463, 1607, 1685, 1689, 2706, 3048, 3143, 3151, 3152, 3162, 3164, 3181, 3238, 3247
Zero-point energy: 92.2 kcal/mol
Entropy at 298.15 K (vibrations below 60 cm^-1 counted as 60): 449.6 J/(mol K)
Rotational constants (GHz): 2.558, 0.495, 0.430